A distorted molecule: calculated forces (eV/Å, ±0.009) and positions (Å); atoms in the order of the SMILES, hydrogens last

**CC(=O)C[C@H]1C=C([S@@](C)=O)C1**

Energy above the relaxed shape: 7.01 eV

atom Fx Fy Fz x y z
C1 -5.44 -4.02 -5.86 0.61 -3.99 -0.70
C2 -7.18 8.37 7.72 0.14 -2.85 -0.17
O3 6.71 -1.65 -5.06 -1.11 -2.67 0.65
C4 -6.77 1.39 -4.28 1.02 -1.55 -0.09
C5 6.99 -1.99 5.56 0.21 -0.35 0.56
C6 -9.69 -1.24 -2.74 1.24 1.00 0.49
C7 5.87 4.55 -0.81 -0.02 1.49 -0.02
S8 -0.66 -2.68 -0.02 -0.08 3.31 -0.80
C9 3.31 -5.41 5.85 -1.48 3.74 0.25
O10 -0.53 -0.14 0.59 1.18 4.00 -0.44
C11 -0.92 -1.73 -0.54 -0.93 0.38 0.00
H12 4.35 -1.84 1.85 1.46 -4.20 -0.26
H13 2.08 0.78 0.40 -0.28 -4.76 -0.68
H14 0.47 -0.29 1.21 0.71 -3.80 -1.82
H15 -1.09 -0.76 1.46 1.27 -1.17 -1.20
H16 4.35 -0.74 2.46 1.96 -1.77 0.09
H17 -1.22 -0.66 -2.95 0.30 -0.42 1.78
H18 2.85 0.89 0.18 2.21 1.28 0.43
H19 0.54 0.10 -0.60 -2.34 3.06 0.31
H20 -1.21 -0.40 -3.44 -1.01 3.80 1.47
H21 -2.08 6.69 -1.52 -1.69 4.65 0.08
H22 0.08 0.90 0.48 -1.28 -0.13 -0.92
H23 -0.83 -0.14 0.06 -1.70 0.49 0.74